Heats of reaction (calculated, isolated molecules, 298.15 K, ±2 to 6 kJ/mol)

| reaction | ΔH (kJ/mol) |
| --- | --- |
| N#Cc1nccnc1N + water, O = NC(=O)c1nccnc1N | -112.7 |
| N#Cc1nccnc1N + methane, C = hydrogen cyanide, C#N + Cc1nccnc1N | 21.8 |
| N#Cc1nccnc1N + chlorine, ClCl = N#Cc1ncc(Cl)nc1N + hydrogen chloride, Cl | -124.8 |
| N#Cc1nccnc1N + nitric acid, O[N+](=O)[O-] = N#Cc1ncc([N+](=O)[O-])nc1N + water, O | -105.4 |
| N#Cc1nccnc1N + nitric acid, O[N+](=O)[O-] = N#Cc1nc([N+](=O)[O-])cnc1N + water, O | -108.8 |
| N#Cc1nccnc1N + chlorine, ClCl = N#Cc1nc(Cl)cnc1N + hydrogen chloride, Cl | -118.2 |
| N#Cc1nccnn1 + nitric acid, O[N+](=O)[O-] = N#Cc1ncc([N+](=O)[O-])nn1 + water, O | -86.2 |
| N#Cc1nccnn1 + nitric acid, O[N+](=O)[O-] = N#Cc1nncc([N+](=O)[O-])n1 + water, O | -89.4 |
| N#Cc1nccnn1 + methane, C = hydrogen cyanide, C#N + Cc1nccnn1 | -8.1 |
| N#Cc1nccnn1 + chlorine, ClCl = N#Cc1ncc(Cl)nn1 + hydrogen chloride, Cl | -115.3 |
| N#Cc1nccnn1 + water, O = NC(=O)c1nccnn1 | -99.6 |
| N#Cc1nccnn1 + chlorine, ClCl = N#Cc1nncc(Cl)n1 + hydrogen chloride, Cl | -121.3 |
| N#Cc1ncnc(C(=O)OC(O)c2nnsn2)n1 + nitric acid, O[N+](=O)[O-] = N#Cc1nc(C(=O)OC(O)c2nnsn2)nc([N+](=O)[O-])n1 + water, O | -81.0 |
| N#Cc1ncnc(C(=O)OC(O)c2nnsn2)n1 + water, O = NC(=O)c1ncnc(C(=O)OC(O)c2nnsn2)n1 | -103.3 |
| N#Cc1ncnc(C(=O)OC(O)c2nnsn2)n1 + water, O = N#Cc1ncnc(C(=O)O)n1 + OC(O)c1nnsn1 | -1.2 |
| N#Cc1ncnc(C(=O)OC(O)c2nnsn2)n1 + chlorine, ClCl = N#Cc1ncnc(C(=O)OC(O)(Cl)c2nnsn2)n1 + hydrogen chloride, Cl | -107.6 |
| N#Cc1ncnc(C(=O)OC(O)c2nnsn2)n1 = N#Cc1ncnc(C(=O)OC(=O)c2nnsn2)n1 + hydrogen, [H][H] | 72.1 |
| N#Cc1ncnc(C(=O)OC(O)c2nnsn2)n1 + methane, C = hydrogen cyanide, C#N + Cc1ncnc(C(=O)OC(O)c2nnsn2)n1 | -16.4 |
| N#Cc1ncnc(C(=O)OC(O)c2nnsn2)n1 + methane, C = Cc1ncnc(C#N)n1 + O=COC(O)c1nnsn1 | -13.0 |
| N#Cc1ncnc(C(=O)OC(O)c2nnsn2)n1 + chlorine, ClCl = N#Cc1nc(Cl)nc(C(=O)OC(O)c2nnsn2)n1 + hydrogen chloride, Cl | -118.4 |
| N#Cc1ncnc(Cc2ccn(C(=O)Nc3cc(Cl)ccn3)c2)n1 + chlorine, ClCl = N#Cc1ncnc(C(Cl)c2ccn(C(=O)Nc3cc(Cl)ccn3)c2)n1 + hydrogen chloride, Cl | -107.4 |
| N#Cc1ncnc(Cc2ccn(C(=O)Nc3cc(Cl)ccn3)c2)n1 + chlorine, ClCl = N#Cc1ncnc(Cc2cn(C(=O)Nc3cc(Cl)ccn3)cc2Cl)n1 + hydrogen chloride, Cl | -111.5 |
| N#Cc1ncnc(Cc2ccn(C(=O)Nc3cc(Cl)ccn3)c2)n1 + nitric acid, O[N+](=O)[O-] = N#Cc1ncnc(Cc2cn(C(=O)Nc3cc(Cl)ccn3)cc2[N+](=O)[O-])n1 + water, O | -121.6 |
| N#Cc1ncnc(Cc2ccn(C(=O)Nc3cc(Cl)ccn3)c2)n1 + chlorine, ClCl = N#Cc1nc(Cl)nc(Cc2ccn(C(=O)Nc3cc(Cl)ccn3)c2)n1 + hydrogen chloride, Cl | -121.8 |
| N#Cc1ncnc(Cc2ccn(C(=O)Nc3cc(Cl)ccn3)c2)n1 + methane, C = hydrogen cyanide, C#N + Cc1ncnc(Cc2ccn(C(=O)Nc3cc(Cl)ccn3)c2)n1 | -8.1 |
| N#Cc1ncnc(Cc2ccn(C(=O)Nc3cc(Cl)ccn3)c2)n1 + water, O = NC(=O)c1ncnc(Cc2ccn(C(=O)Nc3cc(Cl)ccn3)c2)n1 | -95.5 |
| N#Cc1ncnc(Cc2ccn(C(=O)Nc3cc(Cl)ccn3)c2)n1 + nitric acid, O[N+](=O)[O-] = N#Cc1ncnc(Cc2ccn(C(=O)Nc3cc(Cl)cc([N+](=O)[O-])n3)c2)n1 + water, O | -112.2 |
| N#Cc1ncnc(Cc2ccn(C(=O)Nc3cc(Cl)ccn3)c2)n1 + water, O = N#Cc1ncnc(Cc2ccn(C(=O)O)c2)n1 + Nc1cc(Cl)ccn1 | 4.2 |
| N#Cc1ncnc2ccccc12 + methane, C = hydrogen cyanide, C#N + Cc1ncnc2ccccc12 | 9.2 |
| N#Cc1ncnc2ccccc12 + nitric acid, O[N+](=O)[O-] = N#Cc1ncnc2cccc([N+](=O)[O-])c12 + water, O | -77.3 |
| N#Cc1ncnc2ccccc12 + water, O = NC(=O)c1ncnc2ccccc12 | -96.2 |
| N#Cc1ncnc2ccccc12 + chlorine, ClCl = N#Cc1ncnc2cc(Cl)ccc12 + hydrogen chloride, Cl | -118.9 |
| N#Cc1ncnc2ccccc12 + chlorine, ClCl = N#Cc1nc(Cl)nc2ccccc12 + hydrogen chloride, Cl | -120.7 |
| N#Cc1ncnc2ccccc12 + nitric acid, O[N+](=O)[O-] = N#Cc1ncnc2cc([N+](=O)[O-])ccc12 + water, O | -112.2 |
| N#Cc1ncnn1C=O + hydroxylamine, NO = N#Cc1ncnn1C=NO + water, O | -27.0 |
| N#Cc1ncnn1C=O + water, O = N#Cc1ncnn1C(O)O | -22.6 |
| N#Cc1ncnn1C=O + nitric acid, O[N+](=O)[O-] = N#Cc1nc([N+](=O)[O-])nn1C=O + water, O | -72.6 |
| N#Cc1ncnn1C=O + chlorine, ClCl = N#Cc1nc(Cl)nn1C=O + hydrogen chloride, Cl | -105.5 |
| N#Cc1ncnn1C=O + methylamine, CN = CN=Cn1ncnc1C#N + water, O | -15.9 |
| N#Cc1ncnn1C=O + methanol, CO = COC(O)n1ncnc1C#N | -45.2 |
| N#Cc1ncnn1C=O + methane, C = hydrogen cyanide, C#N + Cc1ncnn1C=O | -20.1 |
| N#Cc1ncnn1C=O + hydrogen cyanide, C#N = N#Cc1ncnn1C(O)C#N | -21.5 |
| N#Cc1ncsn1 + water, O = NC(=O)c1ncsn1 | -95.1 |
| N#Cc1ncsn1 + chlorine, ClCl = N#Cc1nsc(Cl)n1 + hydrogen chloride, Cl | -106.5 |
| N#Cc1ncsn1 + nitric acid, O[N+](=O)[O-] = N#Cc1nsc([N+](=O)[O-])n1 + water, O | -75.5 |
| N#Cc1nn[nH]c1B(O)OB(O)O + methane, C = hydrogen cyanide, C#N + Cc1nn[nH]c1B(O)OB(O)O | 42.5 |
| N#Cc1nn[nH]c1B(O)OB(O)O + water, O = NC(=O)c1nn[nH]c1B(O)OB(O)O | -96.7 |
| N#Cc1nn[nH]n1 + water, O = NC(=O)c1nn[nH]n1 | -98.8 |
| N#Cc1nnc(F)s1 + methane, C = hydrogen cyanide, C#N + Cc1nnc(F)s1 | -9.5 |
| N#Cc1nnc(F)s1 + water, O = NC(=O)c1nnc(F)s1 | -117.2 |
| N#Cc1nnc(N)[nH]1 + water, O = NC(=O)c1nnc(N)[nH]1 | -117.8 |
| N#Cc1nnc(N)[nH]1 + methane, C = hydrogen cyanide, C#N + Cc1nnc(N)[nH]1 | 5.9 |
| N#Cc1nnc(NS(=O)(=O)c2nnns2)nc1C(F)(F)[N+](=O)[O-] + 3 hydrogen, [H][H] = N#Cc1nnc(NS(=O)(=O)c2nnns2)nc1C(N)(F)F + 2 water, O | -525.6 |
| N#Cc1nnc(NS(=O)(=O)c2nnns2)nc1C(F)(F)[N+](=O)[O-] + methane, C = Cc1nc(NS(=O)(=O)c2nnns2)nnc1C#N + O=[N+]([O-])C(F)F | -29.7 |
| N#Cc1nnc(NS(=O)(=O)c2nnns2)nc1C(F)(F)[N+](=O)[O-] + methane, C = hydrogen cyanide, C#N + Cc1nnc(NS(=O)(=O)c2nnns2)nc1C(F)(F)[N+](=O)[O-] | -12.1 |
| N#Cc1nnc(NS(=O)(=O)c2nnns2)nc1C(F)(F)[N+](=O)[O-] + water, O = NC(=O)c1nnc(NS(=O)(=O)c2nnns2)nc1C(F)(F)[N+](=O)[O-] | -110.4 |